# Calculated reaction thermochemistry (isolated molecules, 298.15 K, ±0.04 eV)

reaction: reaction enthalpy (eV)
- CC(=O)NCC(=O)c1cccc(Cl)c1 + C (methane) -> CCNC(C)=O + O=Cc1cccc(Cl)c1: 0.416
- CC(=O)NCC(=O)c1cccc(Cl)c1 + O[N+](=O)[O-] (nitric acid) -> CC(=O)NCC(=O)c1cc(Cl)cc([N+](=O)[O-])c1 + O (water): -1.184